# Computed vibrations (isolated molecules, harmonic)

## O=C(O)n1cnc(NCc2n[nH]c(SCOC(F)(F)F)n2)n1, C8H8F3N7O3S

Harmonic vibrations (cm^-1): 7, 13, 21, 29, 39, 43, 84, 98, 111, 121, 126, 173, 195, 245, 260, 296, 323, 346, 377, 396, 427, 443, 480, 492, 535, 555, 569, 600, 605, 613, 634, 668, 680, 684, 714, 729, 739, 759, 767, 779, 799, 852, 911, 970, 982, 1011, 1016, 1039, 1075, 1076, 1146, 1161, 1173, 1199, 1231, 1239, 1247, 1268, 1308, 1310, 1324, 1329, 1349, 1368, 1383, 1400, 1459, 1471, 1479, 1482, 1484, 1515, 1550, 1575, 1636, 1878, 3077, 3100, 3125, 3182, 3283, 3619, 3632, 3667
Zero-point energy: 126.0 kcal/mol
Entropy at 298.15 K (vibrations below 60 cm^-1 counted as 60): 614.2 J/(mol K)
Rotational constants (GHz): 0.651, 0.090, 0.085

## COc1nc(N(C)C)co1, C6H10N2O2

Harmonic vibrations (cm^-1): 68, 125, 137, 158, 175, 225, 239, 274, 309, 366, 406, 482, 546, 612, 616, 697, 750, 760, 941, 997, 1038, 1071, 1082, 1127, 1135, 1183, 1192, 1211, 1226, 1255, 1305, 1399, 1435, 1444, 1470, 1486, 1495, 1496, 1504, 1510, 1512, 1524, 1652, 1673, 2968, 2978, 3062, 3084, 3098, 3133, 3143, 3163, 3183, 3322
Zero-point energy: 103.6 kcal/mol
Entropy at 298.15 K (vibrations below 60 cm^-1 counted as 60): 409.9 J/(mol K)
Rotational constants (GHz): 2.995, 0.854, 0.681

## CS(=O)(=O)[C@@H]1CC[C@@H]([C@@H]2CO2)C1=O, C8H12O4S

Harmonic vibrations (cm^-1): 41, 60, 92, 124, 134, 184, 191, 222, 272, 282, 300, 352, 415, 418, 472, 498, 512, 629, 640, 669, 766, 782, 804, 850, 857, 899, 914, 948, 978, 985, 1018, 1027, 1070, 1093, 1108, 1149, 1162, 1173, 1177, 1186, 1200, 1246, 1258, 1281, 1300, 1334, 1353, 1358, 1364, 1371, 1427, 1457, 1467, 1497, 1507, 1532, 1790, 3064, 3073, 3079, 3089, 3108, 3123, 3125, 3130, 3138, 3170, 3184, 3226
Zero-point energy: 125.4 kcal/mol
Entropy at 298.15 K (vibrations below 60 cm^-1 counted as 60): 465.0 J/(mol K)
Rotational constants (GHz): 1.537, 0.504, 0.456

## CS(=O)(=O)[C@@H]1CC[C@@H]([C@H]2CO2)C1=O, C8H12O4S

Harmonic vibrations (cm^-1): 39, 59, 79, 110, 143, 187, 195, 214, 273, 277, 289, 354, 367, 435, 495, 509, 515, 630, 652, 671, 735, 780, 811, 839, 850, 900, 916, 958, 978, 983, 995, 1045, 1063, 1102, 1112, 1148, 1164, 1176, 1180, 1191, 1205, 1250, 1256, 1282, 1293, 1332, 1355, 1361, 1362, 1372, 1433, 1458, 1466, 1492, 1504, 1538, 1790, 3063, 3073, 3074, 3090, 3108, 3119, 3128, 3140, 3144, 3171, 3180, 3213
Zero-point energy: 125.3 kcal/mol
Entropy at 298.15 K (vibrations below 60 cm^-1 counted as 60): 467.7 J/(mol K)
Rotational constants (GHz): 1.669, 0.461, 0.418

## CS(=O)(=O)[C@@H]1CC[C@H]([C@@H]2CO2)C1=O, C8H12O4S

Harmonic vibrations (cm^-1): 27, 52, 67, 141, 144, 172, 197, 213, 261, 285, 289, 333, 354, 426, 476, 492, 558, 573, 609, 650, 709, 781, 845, 851, 872, 907, 932, 956, 978, 983, 992, 1044, 1083, 1097, 1126, 1156, 1161, 1170, 1181, 1191, 1209, 1236, 1264, 1283, 1287, 1311, 1346, 1356, 1368, 1371, 1456, 1458, 1467, 1498, 1510, 1537, 1789, 3024, 3062, 3062, 3078, 3107, 3118, 3124, 3137, 3139, 3170, 3180, 3215
Zero-point energy: 125.1 kcal/mol
Entropy at 298.15 K (vibrations below 60 cm^-1 counted as 60): 469.4 J/(mol K)
Rotational constants (GHz): 1.442, 0.476, 0.436

## C[Si](C)(C)CSC(=O)CCN, C7H17NOSSi

Harmonic vibrations (cm^-1): 33, 49, 62, 68, 116, 146, 147, 151, 166, 184, 199, 202, 214, 227, 246, 271, 285, 366, 424, 495, 571, 593, 645, 665, 682, 706, 712, 727, 774, 776, 804, 828, 868, 871, 883, 906, 941, 1029, 1056, 1104, 1123, 1165, 1175, 1264, 1286, 1290, 1301, 1328, 1380, 1400, 1423, 1455, 1461, 1462, 1469, 1472, 1473, 1480, 1517, 1661, 1736, 3003, 3022, 3026, 3026, 3045, 3047, 3093, 3105, 3106, 3107, 3109, 3109, 3111, 3113, 3116, 3504, 3593
Zero-point energy: 146.9 kcal/mol
Entropy at 298.15 K (vibrations below 60 cm^-1 counted as 60): 533.2 J/(mol K)
Rotational constants (GHz): 1.333, 0.468, 0.439